Bond dissociation enthalpy by substituent (calculated, isolated molecules, 298.15 K, ±0.6 kcal/mol)

substituent,molecule,product,bond dissociation enthalpy (kcal/mol)
benzyl,NCCCCCCCc1ccccc1,[CH2]CCCCN + [CH2]Cc1ccccc1,89.8
ethyl,CCCCCCCCN,[CH2]CC + [CH2]CCCCN,88.2
bromo,NCCCCCCBr,[CH2]CCCCN + [CH2]Br,90.0
phenyl,NCCCCCCc1ccccc1,[CH2]CCCCN + [CH2]c1ccccc1,77.1
carboxy,NCCCCCCC(=O)O,[CH2]CCCCN + [CH2]C(=O)O,85.6
methylsulfonyl,CS(=O)(=O)CCCCCCN,[CH2]S(C)(=O)=O + [CH2]CCCCN,92.7
cyano,N#CCCCCCCN,[CH2]C#N + [CH2]CCCCN,83.5
mercapto,NCCCCCCS,[CH2]CCCCN + [CH2]S,83.1